Reaction thermochemistry, computed (isolated molecules, 298.15 K, ±0.6 kcal/mol)

| reaction | type | heat of reaction (kcal/mol) | Gibbs energy of reaction (kcal/mol) | log10 K |
| --- | --- | --- | --- | --- |
| NCCNCC(N)=O + chlorine (ClCl) -> NC(=O)CNCC(N)Cl + hydrogen chloride (Cl) | chlorination of a saturated carbon | -35.8 | -34.9 | 25.6 |
| CC(=O)CNS(=O)(=O)CN(C)C + methanol (CO) -> COC(C)(O)CNS(=O)(=O)CN(C)C | addition of methanol to the carbonyl group | -7.4 | 5.7 | -4.2 |
| N=CCC1CC1 + methane (C) -> C=N + ethylcyclopropane (CCC1CC1) | exchange of groups with methane | 8.2 | 6.4 | -4.7 |